Computed electron affinities of radicals (gas phase, 298.15 K, ±0.6 kcal/mol):

radical                  anion                     electron affinity (kcal/mol)
N#Cc1cc(C2CC2)ccc1C[NH]  N#Cc1cc(C2CC2)ccc1C[NH-]  31.2